Computed proton affinity by substituent (isolated molecules, 298.15 K, from a machine-learned potential, ±2 kJ/mol)

substituent: molecule; product; proton affinity (kJ/mol)
- cyano: N#CCS(=O)(=O)NCC(F)(F)F; N#CCS(=O)(=[OH+])NCC(F)(F)F; 741.4
- fluoro: O=S(=O)(CF)NCC(F)(F)F; O=S(=[OH+])(CF)NCC(F)(F)F; 755.4
- chloro: O=S(=O)(CCl)NCC(F)(F)F; O=S(=[OH+])(CCl)NCC(F)(F)F; 759.3
- bromo: O=S(=O)(CBr)NCC(F)(F)F; O=S(=[OH+])(CBr)NCC(F)(F)F; 770.0
- mercapto: O=S(=O)(CS)NCC(F)(F)F; O=S(=[OH+])(CS)NCC(F)(F)F; 772.3
- methylsulfonyl: CS(=O)(=O)CS(=O)(=O)NCC(F)(F)F; CS(=O)(=O)CS(=O)(=[OH+])NCC(F)(F)F; 779.4
- hydroxy: O=S(=O)(CO)NCC(F)(F)F; O=S(=[OH+])(CO)NCC(F)(F)F; 781.7
- ethynyl: C#CCS(=O)(=O)NCC(F)(F)F; C#CCS(=O)(=[OH+])NCC(F)(F)F; 785.8
- methylthio: CSCS(=O)(=O)NCC(F)(F)F; CSCS(=O)(=[OH+])NCC(F)(F)F; 787.6
- vinyl: C=CCS(=O)(=O)NCC(F)(F)F; C=CCS(=O)(=[OH+])NCC(F)(F)F; 794.0
- methyl: CCS(=O)(=O)NCC(F)(F)F; CCS(=O)(=[OH+])NCC(F)(F)F; 799.3
- isopropyl: CC(C)CS(=O)(=O)NCC(F)(F)F; CC(C)CS(=O)(=[OH+])NCC(F)(F)F; 800.7
- carboxy: O=C(O)CS(=O)(=O)NCC(F)(F)F; O=C(O)CS(=O)(=[OH+])NCC(F)(F)F; 802.0
- methoxycarbonyl: COC(=O)CS(=O)(=O)NCC(F)(F)F; COC(=O)CS(=O)(=[OH+])NCC(F)(F)F; 803.6
- phenyl: O=S(=O)(Cc1ccccc1)NCC(F)(F)F; O=S(=[OH+])(Cc1ccccc1)NCC(F)(F)F; 804.6
- cyclopropyl: O=S(=O)(CC1CC1)NCC(F)(F)F; O=S(=[OH+])(CC1CC1)NCC(F)(F)F; 806.8
- tert-butyl: CC(C)(C)CS(=O)(=O)NCC(F)(F)F; CC(C)(C)CS(=O)(=[OH+])NCC(F)(F)F; 807.7
- amino: NCS(=O)(=O)NCC(F)(F)F; NCS(=O)(=[OH+])NCC(F)(F)F; 808.5
- hydroxymethyl: O=S(=O)(CCO)NCC(F)(F)F; O=S(=[OH+])(CCO)NCC(F)(F)F; 822.4
- benzyl: O=S(=O)(CCc1ccccc1)NCC(F)(F)F; O=S(=[OH+])(CCc1ccccc1)NCC(F)(F)F; 822.4